Acidities, computed (isolated molecules, 298.15 K, from a machine-learned potential, ±2 kJ/mol)

**COC(=O)C1CCCC(C)O1**

{"ion_formed": "COC(=O)[C-]1CCCC(C)O1", "atom": "C", "deprotonation_enthalpy_kj_per_mol": 1557.0}

**COC(=O)C1CCCC(C2CC2)O1**

{"ion_formed": "COC(=O)[C-]1CCCC(C2CC2)O1", "atom": "C", "deprotonation_enthalpy_kj_per_mol": 1553.1}